Vibrations (calculated, gas phase, harmonic)

**COCCC(=O)O/N=C/S, C5H9NO3S**

Vibrational wavenumbers, cm⁻¹: 16, 44, 57, 91, 111, 118, 222, 243, 286, 293, 318, 346, 364, 458, 542, 598, 698, 812, 862, 901, 933, 946, 1009, 1030, 1043, 1093, 1167, 1174, 1192, 1220, 1266, 1287, 1312, 1391, 1427, 1464, 1481, 1501, 1511, 1526, 1627, 1842, 2699, 2995, 3001, 3044, 3057, 3068, 3134, 3143, 3146
Zero-point energy: 90.2 kcal/mol
Entropy at 298.15 K (vibrations below 60 cm^-1 counted as 60): 457.9 J/(mol K)
Rotational constants (GHz): 2.946, 0.380, 0.366

**COCCC(=O)O/N=C\S, C5H9NO3S**

Vibrational wavenumbers, cm⁻¹: 17, 45, 61, 106, 117, 186, 221, 252, 282, 315, 384, 398, 482, 486, 598, 665, 744, 765, 849, 876, 894, 950, 1011, 1028, 1041, 1089, 1165, 1171, 1191, 1232, 1266, 1284, 1314, 1384, 1418, 1476, 1483, 1499, 1512, 1529, 1619, 1822, 2659, 3003, 3008, 3047, 3069, 3085, 3141, 3147, 3188
Zero-point energy: 90.9 kcal/mol
Entropy at 298.15 K (vibrations below 60 cm^-1 counted as 60): 444.2 J/(mol K)
Rotational constants (GHz): 1.405, 0.919, 0.619

**COCCC(=O)O/N=C/S(C)(=O)=O, C6H11NO5S**

Vibrational wavenumbers, cm⁻¹: 11, 22, 52, 72, 85, 102, 109, 194, 195, 204, 221, 251, 265, 310, 322, 367, 429, 440, 491, 516, 554, 599, 693, 738, 851, 864, 914, 941, 956, 979, 988, 1026, 1044, 1088, 1150, 1174, 1180, 1190, 1217, 1264, 1287, 1292, 1360, 1385, 1391, 1427, 1452, 1457, 1465, 1482, 1501, 1511, 1527, 1659, 1858, 2998, 3004, 3044, 3060, 3070, 3070, 3136, 3148, 3151, 3175, 3195
Zero-point energy: 114.6 kcal/mol
Entropy at 298.15 K (vibrations below 60 cm^-1 counted as 60): 518.7 J/(mol K)
Rotational constants (GHz): 1.831, 0.240, 0.234

**COCCC(=O)O/N=C\S(C)(=O)=O, C6H11NO5S**

Vibrational wavenumbers, cm⁻¹: 33, 36, 64, 95, 103, 136, 148, 194, 220, 240, 244, 268, 274, 312, 351, 380, 432, 465, 539, 567, 580, 604, 632, 726, 823, 855, 864, 930, 957, 979, 993, 1000, 1039, 1099, 1161, 1171, 1188, 1207, 1221, 1269, 1284, 1295, 1358, 1377, 1386, 1435, 1454, 1456, 1476, 1484, 1503, 1517, 1531, 1641, 1855, 3001, 3006, 3051, 3052, 3064, 3068, 3129, 3139, 3157, 3175, 3201
Zero-point energy: 115.1 kcal/mol
Entropy at 298.15 K (vibrations below 60 cm^-1 counted as 60): 501.0 J/(mol K)
Rotational constants (GHz): 0.977, 0.565, 0.407

**COCCC(=O)O/N=C/[N+](=O)[O-], C5H8N2O5**

Vibrational wavenumbers, cm⁻¹: 29, 37, 58, 79, 90, 122, 141, 223, 238, 272, 281, 312, 328, 429, 518, 550, 623, 653, 721, 756, 833, 863, 915, 994, 1012, 1042, 1056, 1100, 1142, 1177, 1189, 1218, 1264, 1284, 1294, 1384, 1393, 1433, 1445, 1483, 1501, 1511, 1525, 1609, 1673, 1870, 2997, 3003, 3044, 3059, 3076, 3134, 3148, 3226
Zero-point energy: 92.0 kcal/mol
Entropy at 298.15 K (vibrations below 60 cm^-1 counted as 60): 476.3 J/(mol K)
Rotational constants (GHz): 2.353, 0.341, 0.313

**COCCC(=O)O/N=C/[SiH3], C5H11NO3Si**

Vibrational wavenumbers, cm⁻¹: 16, 46, 57, 82, 100, 110, 117, 217, 226, 252, 278, 311, 351, 438, 531, 580, 630, 657, 702, 802, 863, 880, 933, 942, 952, 966, 969, 1026, 1044, 1092, 1162, 1175, 1191, 1218, 1266, 1288, 1310, 1391, 1428, 1464, 1481, 1501, 1511, 1526, 1622, 1844, 2263, 2265, 2302, 2995, 3001, 3044, 3057, 3066, 3083, 3134, 3145
Zero-point energy: 99.9 kcal/mol
Entropy at 298.15 K (vibrations below 60 cm^-1 counted as 60): 475.4 J/(mol K)
Rotational constants (GHz): 2.975, 0.373, 0.362